# Conformers (computed, gas phase, atoms numbered as in the SMILES, hydrogens last, ±0.4 kJ/mol)

## C#Cc1c(Cl)cccc1[C@H](O)[C@@H]1C[C@H](S(N)(=O)=O)C1

conformer,shape,energy above the lowest (kJ/mol)
1,C8-C9-C10-O11 39°; C9-C10-O11-H25 64°; C9-C10-C12-C13 -64°; C13-C14-S15-N16 -171°; C14-S15-N16-H30 -116°,0.0
2,C8-C9-C10-O11 24°; C9-C10-O11-H25 66°; C9-C10-C12-C13 174°; C13-C14-S15-N16 68°; C14-S15-N16-H30 117°,1.6
3,C8-C9-C10-O11 25°; C9-C10-O11-H25 70°; C9-C10-C12-C13 175°; C13-C14-S15-N16 -172°; C14-S15-N16-H30 -116°,1.7
4,C8-C9-C10-O11 30°; C9-C10-O11-H25 63°; C9-C10-C12-C13 56°; C13-C14-S15-N16 -53°; C14-S15-N16-H30 -115°,3.1
5,C8-C9-C10-O11 30°; C9-C10-O11-H25 61°; C9-C10-C12-C13 59°; C13-C14-S15-N16 -170°; C14-S15-N16-H30 117°,3.2

## C#Cc1c(Cl)cccc1[C@H](O)[C@@H]1C[C@@H](S(N)(=O)=O)C1

conformer,shape,energy above the lowest (kJ/mol)
1,C8-C9-C10-O11 22°; C9-C10-O11-H25 67°; C9-C10-C12-C13 175°; C13-C14-S15-N16 172°; C14-S15-N16-H30 113°,0.0
2,C8-C9-C10-O11 26°; C9-C10-O11-H25 66°; C9-C10-C12-C13 175°; C13-C14-S15-N16 -71°; C14-S15-N16-H30 120°,0.0
3,C8-C9-C10-O11 41°; C9-C10-O11-H25 61°; C9-C10-C12-C13 -69°; C13-C14-S15-N16 170°; C14-S15-N16-H30 -116°,2.1
4,C8-C9-C10-O11 -127°; C9-C10-O11-H25 -63°; C9-C10-C12-C13 -66°; C13-C14-S15-N16 170°; C14-S15-N16-H30 -119°,5.0
5,C8-C9-C10-O11 20°; C9-C10-O11-H25 155°; C9-C10-C12-C13 172°; C13-C14-S15-N16 172°; C14-S15-N16-H30 114°,5.4

## c1ccc(OC[P@H]C2CCC2)cc1

conformer,shape,energy above the lowest (kJ/mol)
1,C3-C4-O5-C6 -2°; C4-O5-C6-P7 -177°; O5-C6-P7-C8 49°; C6-P7-C8-C9 174°,0.0
2,C3-C4-O5-C6 -175°; C4-O5-C6-P7 79°; O5-C6-P7-C8 46°; C6-P7-C8-C9 174°,1.7
3,C3-C4-O5-C6 5°; C4-O5-C6-P7 176°; O5-C6-P7-C8 -74°; C6-P7-C8-C9 -160°,3.3
4,C3-C4-O5-C6 179°; C4-O5-C6-P7 -178°; O5-C6-P7-C8 51°; C6-P7-C8-C9 -65°,4.5
5,C3-C4-O5-C6 0°; C4-O5-C6-P7 -179°; O5-C6-P7-C8 61°; C6-P7-C8-C9 -46°,4.7